Computed bond dissociation enthalpy by substituent (isolated molecules, 298.15 K, ±0.5 kcal/mol)

substituent: molecule, product, bond dissociation enthalpy (kcal/mol)
hydroxymethyl: OCN1CCOC(Cl)C1, OCN1[CH]C(Cl)OCC1 + [H], 89.4
ethynyl: C#CN1CCOC(Cl)C1, C#CN1[CH]C(Cl)OCC1 + [H], 90.8
formyl: O=CN1CCOC(Cl)C1, O=CN1[CH]C(Cl)OCC1 + [H], 91.9
acetoxy: CC(=O)ON1CCOC(Cl)C1, CC(=O)ON1[CH]C(Cl)OCC1 + [H], 93.1
hydroxy: ON1CCOC(Cl)C1, ON1[CH]C(Cl)OCC1 + [H], 93.1